## Computed enthalpies of isomers (isolated molecules, 298.15 K)

### C9H11FO2S (±2 kJ/mol)

{"isomer": "CCc1cc(F)cc(S(C)(=O)=O)c1", "delta_h_relative_to_the_lowest_isomer_listed_kj_per_mol": 0.0}
{"isomer": "CS(=O)(=O)Cc1cccc(CF)c1", "delta_h_relative_to_the_lowest_isomer_listed_kj_per_mol": 1.7}

### C11H13NO4 (±1.1 kJ/mol)

{"isomer": "COc1ccc(CC(=O)O/N=C/CO)cc1", "delta_h_relative_to_the_lowest_isomer_listed_kj_per_mol": 0.0}
{"isomer": "COc1ccc(CC(=O)O/N=C\\CO)cc1", "delta_h_relative_to_the_lowest_isomer_listed_kj_per_mol": 3.9}

### C11H21BN4O4 (±4 kJ/mol)

{"isomer": "CC(C)(C)[C@]1(C#N)N[C@](/C=N/O)(B(O)OCN)CCO1", "delta_h_relative_to_the_lowest_isomer_listed_kj_per_mol": 0.0}
{"isomer": "C=COB(O)[C@H]1C[C@H]2COCO[C@H]2[C@@H]2N[C@@H](NN)N[C@@H]21", "delta_h_relative_to_the_lowest_isomer_listed_kj_per_mol": 1.8}

### C6H10O2S (±1.7 kJ/mol)

{"isomer": "CS[C@H]1C[C@H](C)OC1=O", "delta_h_relative_to_the_lowest_isomer_listed_kj_per_mol": 0.0}
{"isomer": "CCC(=O)SCC(C)=O", "delta_h_relative_to_the_lowest_isomer_listed_kj_per_mol": 18.9}
{"isomer": "C=CCOC(=O)CSC", "delta_h_relative_to_the_lowest_isomer_listed_kj_per_mol": 89.2}
{"isomer": "CO/C=C/C(=O)CSC", "delta_h_relative_to_the_lowest_isomer_listed_kj_per_mol": 137.3}
{"isomer": "C#CC[C@H](C)S(C)(=O)=O", "delta_h_relative_to_the_lowest_isomer_listed_kj_per_mol": 219.4}

### C9H14O2 (±0.9 kJ/mol)

{"isomer": "CO[C@H]1CCC=C[C@@H]1[C@@H]1CO1", "delta_h_relative_to_the_lowest_isomer_listed_kj_per_mol": 0.0}
{"isomer": "CO[C@H]1CCC=C[C@@H]1[C@H]1CO1", "delta_h_relative_to_the_lowest_isomer_listed_kj_per_mol": 0.8}
{"isomer": "CO[C@H]1CCC=C[C@H]1[C@@H]1CO1", "delta_h_relative_to_the_lowest_isomer_listed_kj_per_mol": 3.1}
{"isomer": "CO[C@H]1CCC=C[C@H]1[C@H]1CO1", "delta_h_relative_to_the_lowest_isomer_listed_kj_per_mol": 4.2}

### C2H6BNO2 (±0.7 kJ/mol)

{"isomer": "N/C=C\\B(O)O", "delta_h_relative_to_the_lowest_isomer_listed_kj_per_mol": 0.0}
{"isomer": "N/C=C/B(O)O", "delta_h_relative_to_the_lowest_isomer_listed_kj_per_mol": 6.4}